## Dissociation curves, calculated (isolated molecules, molecules kept rigid in the shapes that they have in contact, zero with the same shapes far apart, ±0.1 kcal/mol)

### O=C[C@@H]1N[C@@H]1F and c1ccccc1, C···C

distance (Å): interaction energy (kcal/mol)
- 2.91: -2.5
- 3.11: -4.2
- 3.31: -4.6
- 3.51: -4.4
- 3.71: -3.9
- 4.01: -3.1
- 4.31: -2.3
- 4.81: -1.4
- 5.31: -0.9
- 6.31: -0.4
- 7.31: -0.2
- 9.31: -0.1

### O=C1CC[C@@H]1Br and c1ccsc1, H···S

- 2.39: -3.0
- 2.59: -5.2
- 2.79: -5.7
- 2.99: -5.4
- 3.19: -4.8
- 3.49: -3.8
- 3.79: -2.9
- 4.29: -1.8
- 4.79: -1.2
- 5.79: -0.5
- 6.79: -0.3
- 8.79: -0.1